Enthalpies of isomers (computed, isolated molecules, 298.15 K)

C11H12O (±0.01 eV)

isomer,ΔH relative to the lowest isomer listed (eV)
Cc1ccc(/C=C\CC=O)cc1,0.061
Cc1ccc(/C=C/CC=O)cc1,0.000

C9H12 (±0.018 eV)

isomer,ΔH relative to the lowest isomer listed (eV)
CC#C/C=C\C=C\CC,0.326
C=C/C=C/C=C/CC=C,0.000
C=C/C=C/C=C/C1CC1,0.252

C11H17N3OS (±0.03 eV)

isomer,ΔH relative to the lowest isomer listed (eV)
Cc1nc(C[C@@]23N[C@]2(CCO)CCS3)c[nH]1,0.845
Nc1cccn1C(=O)N[C@@H]1CCCSCC1,0.000
NC[C@@H](Oc1ccccc1)[C@]1(N)CNSC1,1.153

C14H19N3O6 (±0.014 eV)

isomer,ΔH relative to the lowest isomer listed (eV)
O=C(O[C@@H]1[C@@H](CO)CCOCC[C@H]1/C=N\O)c1cnncc1O,0.084
O=C(O[C@@H]1[C@@H](CO)CCOCC[C@H]1/C=N/O)c1cnncc1O,0.180
O=C(O[C@@H]1[C@@H](CO)CCOCC[C@@H]1/C=N/O)c1cnncc1O,0.094
O=C(O[C@@H]1[C@@H](CO)CCOCC[C@@H]1/C=N\O)c1cnncc1O,0.000